## Conformers (computed, gas phase, atoms numbered as in the SMILES, hydrogens last, machine-learned potential, ±0.4 kJ/mol)

### CC(C)(C)[C@@H]1C[C@@H](C(=O)O[C@H]2CCCCS2)CC[C@@H]1C=O

| conformer | shape | energy above the lowest (kJ/mol) |
| --- | --- | --- |
| 1 | C1-C2-C5-C6 47°; C6-C7-C8-O9 128°; C7-C8-O10-C11 177°; C8-O10-C11-C12 162°; C18-C19-C20-O21 -34° | 0.00 |
| 2 | C1-C2-C5-C6 173°; C6-C7-C8-O9 -23°; C7-C8-O10-C11 176°; C8-O10-C11-C12 82°; C18-C19-C20-O21 107° | 12.04 |
| 3 | C1-C2-C5-C6 -73°; C6-C7-C8-O9 -135°; C7-C8-O10-C11 175°; C8-O10-C11-C12 87°; C18-C19-C20-O21 -33° | 12.26 |
| 4 | C1-C2-C5-C6 -152°; C6-C7-C8-O9 16°; C7-C8-O10-C11 180°; C8-O10-C11-C12 129°; C18-C19-C20-O21 -8°; C2 on C5 axial; C8 on C7 equatorial; C20 on C19 equatorial; O10 on C11 equatorial | 14.07 |
| 5 | C1-C2-C5-C6 -71°; C6-C7-C8-O9 -139°; C7-C8-O10-C11 177°; C8-O10-C11-C12 88°; C18-C19-C20-O21 -31° | 17.38 |

### CC(C)(C)[C@@H]1C[C@H](C(=O)O[C@@H]2CCCCS2)CC[C@@H]1C=O

| conformer | shape | energy above the lowest (kJ/mol) |
| --- | --- | --- |
| 1 | C1-C2-C5-C6 171°; C6-C7-C8-O9 -15°; C7-C8-O10-C11 176°; C8-O10-C11-C12 -83°; C18-C19-C20-O21 108°; C2 on C5 equatorial; C8 on C7 equatorial; C20 on C19 axial; O10 on C11 axial | 0.00 |
| 2 | C1-C2-C5-C6 169°; C6-C7-C8-O9 -113°; C7-C8-O10-C11 -175°; C8-O10-C11-C12 -90°; C18-C19-C20-O21 -18°; C2 on C5 equatorial; C8 on C7 equatorial; C20 on C19 axial; O10 on C11 axial | 3.15 |
| 3 | C1-C2-C5-C6 51°; C6-C7-C8-O9 174°; C7-C8-O10-C11 -179°; C8-O10-C11-C12 -90°; C18-C19-C20-O21 115° | 22.72 |
| 4 | C1-C2-C5-C6 73°; C6-C7-C8-O9 -20°; C7-C8-O10-C11 176°; C8-O10-C11-C12 -86°; C18-C19-C20-O21 -11° | 26.27 |
| 5 | C1-C2-C5-C6 -74°; C6-C7-C8-O9 -118°; C7-C8-O10-C11 -176°; C8-O10-C11-C12 -88°; C18-C19-C20-O21 -15° | 28.33 |

### CC(C)(C)[C@@H]1C[C@@H](C(F)F)C[C@H]2OCCCC[C@@H]12

| conformer | shape | energy above the lowest (kJ/mol) |
| --- | --- | --- |
| 1 | C1-C2-C5-C6 -155°; C6-C7-C8-F9 -62°; C2 on C5 axial; C8 on C7 equatorial; O13 on C12 equatorial; C17 on C18 axial | 0.00 |
| 2 | C1-C2-C5-C6 63°; C6-C7-C8-F9 57°; C2 on C5 axial; C8 on C7 equatorial; O13 on C12 equatorial; C17 on C18 axial | 4.25 |
| 3 | C1-C2-C5-C6 74°; C6-C7-C8-F9 -175° | 12.89 |
| 4 | C1-C2-C5-C6 173°; C6-C7-C8-F9 63° | 18.46 |
| 5 | C1-C2-C5-C6 -55°; C6-C7-C8-F9 -174° | 22.97 |